Computed enthalpies of isomers (gas phase, 298.15 K)

**C16H29NO2S (±0.013 eV)**

isomer: enthalpy above the lowest of these (eV)
CC(=O)N[C@@H]1CSC[C@H]2CCCCO[C@]2(C(C)(C)C)C1: 0.196
CC(=O)N[C@@H]1CSC[C@@H]2CCCCO[C@@]2(C(C)(C)C)C1: 0.156
CC(=O)N[C@@H]1CSC[C@H]2CCCCO[C@@]2(C(C)(C)C)C1: 0.070
CC(=O)N[C@@H]1CSC[C@@H]2CCCCO[C@]2(C(C)(C)C)C1: 0.000

**C7H10BrN (±0.008 eV)**

NC/C=C/C=C\C=C\Br: 0.085
NC/C=C/C=C\C=C/Br: 0.069
NC/C=C/C=C/C=C/Br: 0.025
NC/C=C/C=C/C=C\Br: 0.000

**C7H7NO2S (±0.009 eV)**

O=[N+]([O-])/C=C\Cc1cccs1: 0.112
O=[N+]([O-])/C=C/Cc1cccs1: 0.000

**C7H9NO2 (±0.009 eV)**

C=C[C@@H]1C(=O)N[C@@H]1C(C)=O: 0.008
C=C[C@@H]1C(=O)N[C@H]1C(C)=O: 0.000

**C6H11ClO2 (±0.018 eV)**

C=CCCOCOCCl: 0.885
C=C(C)COCOCCl: 0.785
CC(=O)CCOCCCl: 0.000

**C13H22O (±0.03 eV)**

C1CC(OC[C@@H]2CC[C@H]3CCC[C@H]32)C1: 1.350
CC(=O)[C@@H]1CCC[C@@H]2CCCCC[C@H]21: 0.000